Computed geometry and vibrations (gas phase, Å, at the energy minimum):

CC(C)c1ccc(CO)nn1, C8H12N2O:

Vibrational wavenumbers, cm⁻¹: 30, 54, 88, 154, 204, 234, 250, 278, 295, 344, 406, 411, 453, 511, 575, 582, 653, 746, 777, 839, 853, 915, 936, 979, 998, 1040, 1063, 1086, 1109, 1128, 1141, 1171, 1197, 1251, 1269, 1270, 1290, 1348, 1356, 1400, 1418, 1418, 1470, 1488, 1493, 1500, 1508, 1517, 1523, 1602, 1639, 3008, 3034, 3037, 3038, 3040, 3114, 3117, 3127, 3131, 3184, 3200, 3691
Zero-point energy: 121.5 kcal/mol
Entropy at 298.15 K (vibrations below 60 cm^-1 counted as 60): 431.3 J/(mol K)
Rotational constants (GHz): 2.715, 0.591, 0.543

23
CC(C)c1ccc(CO)nn1 C8H12N2O
C 0.74 -0.67 -2.71
C 0.54 -1.40 -1.39
C -0.61 -2.40 -1.48
C 0.30 -0.42 -0.27
C 1.17 -0.32 0.83
C 0.87 0.60 1.81
C -0.28 1.37 1.63
C -0.71 2.41 2.63
O -1.89 3.07 2.25
N -1.07 1.24 0.57
N -0.78 0.34 -0.38
H 0.93 -1.38 -3.51
H -0.16 -0.10 -2.95
H 1.57 0.03 -2.66
H 1.46 -1.95 -1.15
H -0.43 -3.12 -2.28
H -0.75 -2.95 -0.55
H -1.54 -1.87 -1.70
H 2.04 -0.96 0.89
H 1.49 0.73 2.68
H -0.85 1.93 3.60
H 0.10 3.14 2.74
H -2.15 2.67 1.40

NC(=O)c1cscc1Br, C5H4BrNOS:

Vibrational wavenumbers, cm⁻¹: 29, 150, 172, 205, 222, 254, 302, 392, 470, 526, 552, 618, 634, 697, 723, 780, 852, 882, 900, 972, 1108, 1132, 1186, 1360, 1394, 1443, 1547, 1629, 1743, 3260, 3261, 3594, 3736
Zero-point energy: 52.5 kcal/mol
Entropy at 298.15 K (vibrations below 60 cm^-1 counted as 60): 396.2 J/(mol K)
Rotational constants (GHz): 1.182, 0.853, 0.495

13
NC(=O)c1cscc1Br C5H4BrNOS
N 2.18 -0.17 -0.55
C 1.00 0.14 -1.12
O 0.90 0.45 -2.30
C -0.23 0.10 -0.26
C -1.42 0.43 -0.85
S -2.74 0.34 0.22
C -1.74 -0.14 1.51
C -0.43 -0.23 1.12
Br 0.88 -0.75 2.37
H 2.27 -0.43 0.41
H 2.99 -0.14 -1.14
H -1.54 0.71 -1.88
H -2.14 -0.33 2.49

COCC(=O)O/N=C/P(C)C, C6H12NO3P:

Vibrational wavenumbers, cm⁻¹: 26, 56, 74, 86, 131, 144, 169, 189, 194, 208, 214, 252, 300, 316, 352, 396, 442, 544, 559, 641, 688, 736, 810, 830, 851, 905, 913, 960, 966, 973, 979, 1039, 1166, 1183, 1201, 1243, 1315, 1320, 1321, 1337, 1403, 1455, 1464, 1464, 1478, 1478, 1482, 1498, 1523, 1624, 1843, 3007, 3021, 3036, 3041, 3093, 3100, 3119, 3128, 3131, 3132, 3142, 3152
Zero-point energy: 114.1 kcal/mol
Entropy at 298.15 K (vibrations below 60 cm^-1 counted as 60): 491.2 J/(mol K)
Rotational constants (GHz): 2.185, 0.373, 0.336

23
COCC(=O)O/N=C/P(C)C C6H12NO3P
C -3.97 0.57 1.66
O -2.99 -0.45 1.77
C -1.87 -0.20 0.99
C -2.14 -0.47 -0.49
O -3.19 -0.81 -0.94
O -1.09 -0.30 -1.35
N 0.12 0.07 -0.70
C 1.05 0.20 -1.56
P 2.69 0.79 -1.07
C 3.66 -0.65 -1.67
C 2.64 0.44 0.72
H -3.55 1.54 1.92
H -4.39 0.61 0.66
H -4.76 0.32 2.37
H -1.07 -0.87 1.32
H -1.50 0.82 1.10
H 0.84 0.03 -2.62
H 3.60 -0.71 -2.76
H 4.71 -0.50 -1.40
H 3.31 -1.59 -1.24
H 1.96 1.14 1.21
H 2.31 -0.57 0.93
H 3.64 0.60 1.13